**Bond strengths (computed, gas phase, 298.15 K, some bonds left out, ±0.02 eV)**

OCC1CCCCC1F:

bond	radicals formed	bond dissociation enthalpy (eV)
C-C	[CH2]O + FC1[CH]CCCC1	3.795
C-H	O[CH]C1CCCCC1F + hydrogen atom ([H])	4.075
C-O	hydroxyl radical ([OH]) + [CH2]C1CCCCC1F	4.116
C-H	OCC1CCCC[C]1F + hydrogen atom ([H])	4.286
C-H	OCC1CC[CH]CC1F + hydrogen atom ([H])	4.300
C-H	OCC1[CH]CCCC1F + hydrogen atom ([H])	4.304
C-H	OCC1C[CH]CCC1F + hydrogen atom ([H])	4.324
C-H	OCC1CCC[CH]C1F + hydrogen atom ([H])	4.366
O-H	[O]CC1CCCCC1F + hydrogen atom ([H])	4.556
C-F	OCC1[CH]CCCC1 + fluorine atom ([F])	5.040

OCC1CCCCC1S:

bond	radicals formed	bond dissociation enthalpy (eV)
C-S	OCC1[CH]CCCC1 + sulfanyl radical ([SH])	3.258
C-C	[CH2]O + SC1[CH]CCCC1	3.709
S-H	OCC1CCCCC1[S] + hydrogen atom ([H])	3.781
C-H	OCC1CCCC[C]1S + hydrogen atom ([H])	4.020
C-O	hydroxyl radical ([OH]) + [CH2]C1CCCCC1S	4.098
C-H	O[CH]C1CCCCC1S + hydrogen atom ([H])	4.132
C-H	OC[C]1CCCCC1S + hydrogen atom ([H])	4.188
C-H	OCC1CCC[CH]C1S + hydrogen atom ([H])	4.248
C-H	OCC1CC[CH]CC1S + hydrogen atom ([H])	4.297
C-H	OCC1C[CH]CCC1S + hydrogen atom ([H])	4.315
C-H	OCC1[CH]CCCC1S + hydrogen atom ([H])	4.322
O-H	[O]CC1CCCCC1S + hydrogen atom ([H])	4.528

SC1CCCCC1Br:

bond	radicals formed	bond dissociation enthalpy (eV)
C-Br	SC1[CH]CCCC1 + bromine atom ([Br])	3.089
C-S	sulfanyl radical ([SH]) + BrC1[CH]CCCC1	3.094
S-H	[S]C1CCCCC1Br + hydrogen atom ([H])	3.802
C-H	S[C]1CCCCC1Br + hydrogen atom ([H])	3.885
C-H	SC1CCCC[C]1Br + hydrogen atom ([H])	4.178
C-H	SC1CCC[CH]C1Br + hydrogen atom ([H])	4.185
C-H	SC1C[CH]CCC1Br + hydrogen atom ([H])	4.298
C-H	SC1CC[CH]CC1Br + hydrogen atom ([H])	4.310
C-H	SC1[CH]CCCC1Br + hydrogen atom ([H])	4.311

SC1CCCCC1C1CC1:

bond	radicals formed	bond dissociation enthalpy (eV)
C-S	sulfanyl radical ([SH]) + [CH]1CCCCC1C1CC1	3.240
S-H	[S]C1CCCCC1C1CC1 + hydrogen atom ([H])	3.782
C-H	S[C]1CCCCC1C1CC1 + hydrogen atom ([H])	4.027
C-H	SC1CCCC[C]1C1CC1 + hydrogen atom ([H])	4.115
C-C	SC1[CH]CCCC1 + [CH]1CC1	4.226
C-H	SC1[CH]CCCC1C1CC1 + hydrogen atom ([H])	4.283
C-H	SC1CC[CH]CC1C1CC1 + hydrogen atom ([H])	4.299
C-H	SC1CCC[CH]C1C1CC1 + hydrogen atom ([H])	4.299
C-H	SC1C[CH]CCC1C1CC1 + hydrogen atom ([H])	4.315
C-H	SC1CCCCC1[C]1CC1 + hydrogen atom ([H])	4.603
C-H	SC1CCCCC1C1[CH]C1 + hydrogen atom ([H])	4.706

SC1CCCCC1Cc1ccccc1:

bond	radicals formed	bond dissociation enthalpy (eV)
C-S	sulfanyl radical ([SH]) + [CH]1CCCCC1Cc1ccccc1	3.240
C-C	SC1[CH]CCCC1 + benzyl radical ([CH2]c1ccccc1)	3.320
S-H	[S]C1CCCCC1Cc1ccccc1 + hydrogen atom ([H])	3.751
C-H	SC1CCCCC1[CH]c1ccccc1 + hydrogen atom ([H])	3.827
C-H	S[C]1CCCCC1Cc1ccccc1 + hydrogen atom ([H])	4.055
C-H	SC1CCCC[C]1Cc1ccccc1 + hydrogen atom ([H])	4.141
C-H	SC1[CH]CCCC1Cc1ccccc1 + hydrogen atom ([H])	4.242
C-H	SC1C[CH]CCC1Cc1ccccc1 + hydrogen atom ([H])	4.261
C-H	SC1CCC[CH]C1Cc1ccccc1 + hydrogen atom ([H])	4.281
C-H	SC1CC[CH]CC1Cc1ccccc1 + hydrogen atom ([H])	4.284
C-C	[CH2]C1CCCCC1S + phenyl radical ([c]1ccccc1)	4.475
C-H	SC1CCCCC1Cc1[c]cccc1 + hydrogen atom ([H])	4.858
C-H	SC1CCCCC1Cc1c[c]ccc1 + hydrogen atom ([H])	4.874
C-H	SC1CCCCC1Cc1cc[c]cc1 + hydrogen atom ([H])	4.892

SC1CCCCC1Cl:

bond	radicals formed	bond dissociation enthalpy (eV)
C-S	sulfanyl radical ([SH]) + ClC1[CH]CCCC1	3.189
C-Cl	SC1[CH]CCCC1 + chlorine atom ([Cl])	3.698
S-H	[S]C1CCCCC1Cl + hydrogen atom ([H])	3.810
C-H	S[C]1CCCCC1Cl + hydrogen atom ([H])	3.990
C-H	SC1CCCC[C]1Cl + hydrogen atom ([H])	4.142
C-H	SC1CCC[CH]C1Cl + hydrogen atom ([H])	4.275
C-H	SC1[CH]CCCC1Cl + hydrogen atom ([H])	4.300
C-H	SC1C[CH]CCC1Cl + hydrogen atom ([H])	4.302
C-H	SC1CC[CH]CC1Cl + hydrogen atom ([H])	4.309